## Isomers, calculated (isolated molecules, 298.15 K)

### C12H14N2O5 (±3 kJ/mol)

isomer	relative enthalpy (kJ/mol)
COc1nc2cc(C(=O)OCCO)c(N)c(C)c2o1	0
C#C[C@H](OCCCO)[C@@H](C(=O)O)c1cncnc1O	190
O=C(Oc1cccnn1)[C@]12CCOC[C@H]1COCO2	208
COc1ccccc1OC(=O)[C@]1([N+](=O)[O-])CCCN1	323
C#CCO[C@]1(OC(=O)c2cc(CN)on2)CCCO1	373

### C9H12F2O (±0.9 kJ/mol)

isomer	relative enthalpy (kJ/mol)
C=C/C=C/CO[C@H](C=C)C(F)F	0
C=C/C=C\CO[C@H](C=C)C(F)F	3